Bond dissociation enthalpies (computed, gas phase, 298.15 K, some bonds left out, machine-learned potential, ±2 kJ/mol)

N#CC(N)(N)C[SiH3]:

bond	radicals formed	bond dissociation enthalpy (kJ/mol)
C-C	[C]#N + N[C](N)C[SiH3]	455.7
N-H	N#CC([NH])(N)C[SiH3] + [H]	428.6
C-H	N#CC(N)(N)[CH][SiH3] + [H]	409.5
Si-H	N#CC(N)(N)C[SiH2] + [H]	388.0
C-Si	[CH2]C(N)(N)C#N + [SiH3]	363.2
C-N	N#C[C](N)C[SiH3] + [NH2]	299.7
C-C	N#C[C](N)N + [CH2][SiH3]	291.5

COC(=O)CC(CO)C(=O)NC[N+](=O)[O-]:

bond	radicals formed	bond dissociation enthalpy (kJ/mol)
N-H	COC(=O)CC(CO)C(=O)[N]C[N+](=O)[O-] + [H]	467.2
O-H	COC(=O)CC(C[O])C(=O)NC[N+](=O)[O-] + [H]	444.2
C-O	C[O] + O=[C]CC(CO)C(=O)NC[N+](=O)[O-]	425.1
C-N	COC(=O)CC([C]=O)CO + [NH]C[N+](=O)[O-]	418.2
C-N	COC(=O)CC(CO)C([NH])=O + [CH2][N+](=O)[O-]	417.4
C-H	[CH2]OC(=O)CC(CO)C(=O)NC[N+](=O)[O-] + [H]	417.2
C-O	[CH2]C(CC(=O)OC)C(=O)NC[N+](=O)[O-] + [OH]	405.7
C-H	COC(=O)CC([CH]O)C(=O)NC[N+](=O)[O-] + [H]	398.5
C-C	CO[C]=O + [CH2]C(CO)C(=O)NC[N+](=O)[O-]	397.3
C-H	COC(=O)[CH]C(CO)C(=O)NC[N+](=O)[O-] + [H]	385.3
C-C	COC(=O)C[CH]CO + O=[C]NC[N+](=O)[O-]	383.9
C-H	COC(=O)C[C](CO)C(=O)NC[N+](=O)[O-] + [H]	381.6
C-H	COC(=O)CC(CO)C(=O)N[CH][N+](=O)[O-] + [H]	375.5
C-O	[CH3] + [O]C(=O)CC(CO)C(=O)NC[N+](=O)[O-]	372.3
C-C	COC(=O)C[CH]C(=O)NC[N+](=O)[O-] + [CH2]O	350.9
C-C	[CH2]C(=O)OC + O=C([CH]CO)NC[N+](=O)[O-]	349.3

COC(=O)C1CCN(F)C1:

bond	radicals formed	bond dissociation enthalpy (kJ/mol)
C-O	C[O] + O=[C]C1CCN(F)C1	422.4
C-H	[CH2]OC(=O)C1CCN(F)C1 + [H]	416.8
C-H	COC(=O)C1[CH]CN(F)C1 + [H]	413.7
C-C	CO[C]=O + FN1C[CH]CC1	383.1
C-H	COC(=O)[C]1CCN(F)C1 + [H]	381.6
C-O	[CH3] + [O]C(=O)C1CCN(F)C1	369.4
F-N	COC(=O)C1CC[N]C1 + [F]	290.6

C=CC(OCC=Cc1cccs1)S(C)=O:

bond	radicals formed	bond dissociation enthalpy (kJ/mol)
C-C	[CH]=CCOC(C=C)S(C)=O + [c]1cccs1	511.8
C-H	C=CC(OCC=Cc1cc[c]s1)S(C)=O + [H]	489.5
C-H	C=CC(OCC=Cc1[c]ccs1)S(C)=O + [H]	483.8
C-H	C=CC(OCC=Cc1c[c]cs1)S(C)=O + [H]	482.8
C-H	[CH]=CC(OCC=Cc1cccs1)S(C)=O + [H]	466.6
C-H	C=CC(OC[C]=Cc1cccs1)S(C)=O + [H]	458.9
C-H	C=[C]C(OCC=Cc1cccs1)S(C)=O + [H]	458.7
C-H	C=CC(OCC=[C]c1cccs1)S(C)=O + [H]	428.7
C-H	[CH2]S(=O)C(C=C)OCC=Cc1cccs1 + [H]	420.8
C-C	[CH2]OC(C=C)S(C)=O + [CH]=Cc1cccs1	415.1
C-C	[CH]=C + CS(=O)[CH]OCC=Cc1cccs1	398.8
C-H	C=C[C](OCC=Cc1cccs1)S(C)=O + [H]	350.9
C-H	C=CC(O[CH]C=Cc1cccs1)S(C)=O + [H]	315.8
C-O	C=C[CH]S(C)=O + [O]CC=Cc1cccs1	297.9
C-S	C=CC(OCC=Cc1cccs1)[S]=O + [CH3]	230.4
C-S	C=C[CH]OCC=Cc1cccs1 + C[S]=O	147.1

N=CCC1CO1:

bond	radicals formed	bond dissociation enthalpy (kJ/mol)
C-H	N=CCC1[CH]O1 + [H]	434.7
C-H	N=CC[C]1CO1 + [H]	429.9
C-H	N=[C]CC1CO1 + [H]	400.7
N-H	[N]=CCC1CO1 + [H]	376.3
C-H	N=C[CH]C1CO1 + [H]	365.4
C-C	[CH]=N + [CH2]C1CO1	362.3
C-C	[CH2]C=N + [CH]1CO1	357.6

COCSCCCl:

bond	radicals formed	bond dissociation enthalpy (kJ/mol)
C-H	COCSC[CH]Cl + [H]	407.7
C-H	[CH2]OCSCCCl + [H]	406.8
C-H	CO[CH]SCCCl + [H]	390.2
C-H	COCS[CH]CCl + [H]	389.2
C-Cl	[CH2]CSCOC + [Cl]	352.2
C-O	[CH3] + [O]CSCCCl	347.3
C-C	[CH2]SCOC + [CH2]Cl	344.8
C-O	C[O] + [CH2]SCCCl	334.2
C-S	COC[S] + [CH2]CCl	311.0
C-S	[CH2]OC + [S]CCCl	302.8